Enthalpies of isomers (calculated, gas phase, 298.15 K)

**C9H14S (±1.9 kJ/mol)**

isomer                   enthalpy above the lowest of these (kJ/mol)
C#C[C@@H]1CCCC[C@H]1SC   52
CC/C=C/C=C/C=C\SC        35
C=C[C@@H]1CCC=C[C@H]1SC  0

**C5H8N2S (±0.8 kJ/mol)**

isomer                 enthalpy above the lowest of these (kJ/mol)
C[C@@H]1SNC[C@@H]1C#N  3
C[C@@H]1SNC[C@H]1C#N   0

**C7H10O2Si (±1.9 kJ/mol)**

isomer                            enthalpy above the lowest of these (kJ/mol)
C#CC[C@@H]1COC(=O)[C@H]1[SiH3]    219
CC#C[C@@H]1COC(=O)[C@@H]1[SiH3]   207
O=C[C@@H]([SiH3])Cc1ccco1         165
O=C(O)[C@H]1C=C[C@H]([SiH3])C=C1  108
CC(=O)C[SiH2]c1ccco1              105
OC[SiH2]Oc1ccccc1                 0